Computed forces (±0.009 eV/Å), one bond to hydrogen stretched or pressed. Atoms in the order of the SMILES, hydrogens last

molecule,bond,relaxed length (Å),length (Å),"force on H, away from its neighbour (eV/Å)",energy above the relaxed shape (eV)
C=CC/C=C/C(=O)OCSC,C1–H12,1.083,1.408,-4.735,1.043
C#C[C@H](O)[C@@H](O)CC(C)(C)C,C11–H27,1.091,1.004,3.690,0.148